## Proton affinities of BCc1ccncc1, computed (gas phase, 298.15 K, from a machine-learned potential, ±0.02 eV)

ion formed: atom | proton affinity (eV)
BCc1cc[nH+]cc1: N | 9.880